## Bonds broken and formed, computed (gas phase, 298.15 K, bond dissociation enthalpies in kcal/mol, from a machine-learned potential, ±0.5 kcal/mol)

OB(O)C1(N=Nc2ccccc2)CCO1 + hydrogen chloride (Cl) -> OB(O)C1(N=Nc2cccc(Cl)c2)CCO1 + hydrogen ([H][H])
Broken: C-H in OB(O)C1(N=Nc2ccccc2)CCO1 112.7, Cl-H in hydrogen chloride (Cl) 103.0
Formed: C-Cl in OB(O)C1(N=Nc2cccc(Cl)c2)CCO1 96.3, H-H in hydrogen ([H][H]) 104.1
ΔH = 215.7 - 200.4 = 15.3 kcal/mol

NCCC1CCC1 + hydrogen sulfide (S) -> NCS + methylcyclobutane (CC1CCC1)
Broken: C-C in NCCC1CCC1 81.0, S-H in hydrogen sulfide (S) 90.9
Formed: C-S in NCS 69.1, C-H in methylcyclobutane (CC1CCC1) 100.5
ΔH = 171.9 - 169.6 = 2.3 kcal/mol

O=CC=CC=CF + water (O) -> OC=CC=CF + formaldehyde (C=O)
Broken: C-C in O=CC=CC=CF 98.6, O-H in water (O) 118.6
Formed: C-O in OC=CC=CF 110.2, C-H in formaldehyde (C=O) 88.1
ΔH = 217.2 - 198.3 = 18.9 kcal/mol

CSCC(=N)O + hydrogen ([H][H]) -> CSCC=N + water (O)
Broken: C-O in CSCC(=N)O 108.8, H-H in hydrogen ([H][H]) 104.1
Formed: C-H in CSCC=N 97.1, O-H in water (O) 118.6
ΔH = 212.9 - 215.7 = -2.8 kcal/mol